# Calculated conformers (isolated molecules, atoms numbered as in the SMILES, hydrogens last, ±0.1 kcal/mol)

## C[C@H](CN)[P@@](C)N(O)c1snc2c1[C@H](C#N)C[C@]2(C)F

conformer	shape	energy above the lowest (kcal/mol)
1	C1-C2-C3-N4 -49°; C2-C3-N4-H27 84°; C1-C2-P5-C6 -19°; C2-P5-N7-O8 -57°; P5-N7-O8-H32 86°; hydrogen bond O8-H···N4 1.79 Å	0.00
2	C1-C2-C3-N4 -47°; C2-C3-N4-H27 81°; C1-C2-P5-C6 -21°; C2-P5-N7-O8 -54°; P5-N7-O8-H32 86°; hydrogen bond O8-H···N4 1.80 Å	2.23
3	C1-C2-C3-N4 -176°; C2-C3-N4-H27 -78°; C1-C2-P5-C6 -141°; C2-P5-N7-O8 -49°; P5-N7-O8-H32 -107°	2.53
4	C1-C2-C3-N4 -177°; C2-C3-N4-H27 170°; C1-C2-P5-C6 -146°; C2-P5-N7-O8 -47°; P5-N7-O8-H32 -115°	3.67
5	C1-C2-C3-N4 -56°; C2-C3-N4-H27 -56°; C1-C2-P5-C6 -154°; C2-P5-N7-O8 -44°; P5-N7-O8-H32 -118°	5.03

## C[C@H](CN)c1c(C(=O)S(N)(=O)=O)noc1C(F)(F)F

conformer	shape	energy above the lowest (kcal/mol)
1	C1-C2-C3-N4 -70°; C2-C3-N4-H26 143°; C1-C2-C5-C6 56°; C5-C6-C7-O8 -58°; C6-C7-S9-N10 -155°; hydrogen bond N4-H···O11 2.24 Å	0.00
2	C1-C2-C3-N4 -178°; C2-C3-N4-H26 174°; C1-C2-C5-C6 61°; C5-C6-C7-O8 8°; C6-C7-S9-N10 -60°	0.37
3	C1-C2-C3-N4 176°; C2-C3-N4-H26 -72°; C1-C2-C5-C6 -143°; C5-C6-C7-O8 3°; C6-C7-S9-N10 177°	0.38
4	C1-C2-C3-N4 -67°; C2-C3-N4-H26 -164°; C1-C2-C5-C6 -162°; C5-C6-C7-O8 20°; C6-C7-S9-N10 -58°; hydrogen bond N10-H···N13 2.27 Å	1.23
5	C1-C2-C3-N4 66°; C2-C3-N4-H26 76°; C1-C2-C5-C6 64°; C5-C6-C7-O8 -1°; C6-C7-S9-N10 180°	1.43

## C[C@H](CN)c1cc(S(C)(=O)=O)cc(S(N)(=O)=O)c1

conformer	shape	energy above the lowest (kcal/mol)
1	C1-C2-C3-N4 173°; C2-C3-N4-H25 68°; C1-C2-C5-C6 -125°; C6-C7-S8-C9 90°; C12-C13-S14-N15 -84°	0.00
2	C1-C2-C3-N4 177°; C2-C3-N4-H25 -58°; C1-C2-C5-C6 -123°; C6-C7-S8-C9 -93°; C12-C13-S14-N15 82°	0.22
3	C1-C2-C3-N4 177°; C2-C3-N4-H25 70°; C1-C2-C5-C6 -121°; C6-C7-S8-C9 -88°; C12-C13-S14-N15 -82°	0.49
4	C1-C2-C3-N4 62°; C2-C3-N4-H25 72°; C1-C2-C5-C6 -124°; C6-C7-S8-C9 94°; C12-C13-S14-N15 -80°	0.66

## C[C@H](CN)c1ccc(OC(=O)[C@]2(C(F)(F)F)C[C@H]2O)cn1

conformer	shape	energy above the lowest (kcal/mol)
1	C1-C2-C3-N4 177°; C2-C3-N4-H28 -173°; C1-C2-C5-C6 -120°; C7-C8-O9-C10 -119°; C8-O9-C10-O11 0°	0.00
2	C1-C2-C3-N4 178°; C2-C3-N4-H28 61°; C1-C2-C5-C6 56°; C7-C8-O9-C10 100°; C8-O9-C10-O11 -1°	1.12
3	C1-C2-C3-N4 62°; C2-C3-N4-H28 168°; C1-C2-C5-C6 -126°; C7-C8-O9-C10 -116°; C8-O9-C10-O11 0°	1.16
4	C1-C2-C3-N4 -54°; C2-C3-N4-H28 67°; C1-C2-C5-C6 -123°; C7-C8-O9-C10 -100°; C8-O9-C10-O11 0°	1.17
5	C1-C2-C3-N4 61°; C2-C3-N4-H28 56°; C1-C2-C5-C6 -125°; C7-C8-O9-C10 110°; C8-O9-C10-O11 -1°	1.27